Calculated positions (Å), displacements from the relaxed shape (Å), forces (eV/Å, ±0.009) and work on the way back, half of force times distance (eV), distorted molecules. Atoms in the order of the SMILES, hydrogens last

## CNC(=S)NCO

atom x y z dx dy dz Fx Fy Fz work
C1 -1.649 -1.541 0.394 -0.001 -0.035 -0.006 2.475 1.710 0.690 0.033
N2 -0.215 -1.497 -0.195 0.086 0.081 -0.078 -3.287 -6.714 1.122 0.457
C3 0.643 -0.545 -0.424 0.160 -0.026 -0.031 -6.352 4.303 2.775 0.607
S4 2.066 -0.672 -0.963 0.067 0.048 0.113 5.162 -0.525 -2.083 -0.043
N5 -0.041 0.788 -0.089 -0.004 0.092 0.005 -0.233 -3.687 0.093 0.169
C6 0.789 1.900 -0.309 0.035 -0.001 -0.059 -1.396 3.638 2.268 0.093
O7 1.903 2.041 0.628 0.092 0.048 -0.031 -1.282 0.200 -0.675 0.044
H8 -2.207 -0.783 -0.078 0.073 0.101 0.156 -1.140 0.182 -1.489 0.149
H9 -1.714 -1.116 1.422 -0.044 0.001 0.002 0.669 -0.999 -0.124 0.015
H10 -2.009 -2.563 0.336 0.053 -0.054 -0.082 -0.082 0.325 -0.133 0.005
H11 0.016 -2.570 -0.333 -0.092 -0.102 0.004 0.403 3.560 0.073 0.200
H12 -0.917 0.748 0.549 -0.112 0.013 -0.004 2.705 0.474 -1.466 0.145
H13 1.167 1.888 -1.333 0.056 -0.034 -0.055 -0.147 0.178 0.197 0.013
H14 0.037 2.888 -0.051 -0.059 0.144 0.014 2.414 -2.523 -1.069 0.260
H15 2.452 1.264 0.496 0.012 -0.046 0.105 0.091 -0.124 -0.178 0.006

Sum of the work: 2.154 eV. Energy above the relaxed shape: 2.283 eV

## CS[C@@H](C=O)/C=C/Cc1ccccc1

atom x y z dx dy dz Fx Fy Fz work
C1 2.529 -3.955 -0.608 0.000 0.000 0.000 -0.224 0.023 0.205 0.000
S2 1.931 -2.292 -0.963 0.000 0.000 0.000 1.148 0.542 -0.931 0.000
C3 0.746 -1.991 0.311 0.129 0.174 0.013 -4.239 -7.473 -1.042 0.930
C4 1.349 -2.164 1.615 0.000 0.000 0.000 1.578 1.547 1.463 0.000
O5 1.433 -3.129 2.337 0.000 0.000 0.000 -0.426 -0.074 -0.559 0.000
C6 -0.133 -0.893 0.079 0.000 0.000 0.000 0.173 2.644 0.008 0.000
C7 -1.433 -0.860 -0.212 0.000 0.000 0.000 0.118 -0.409 0.058 0.000
C8 -2.249 0.384 -0.434 0.000 0.000 0.000 0.099 0.033 -0.025 0.000
C9 -1.475 1.664 -0.286 0.000 0.000 0.000 -0.011 0.016 -0.002 0.000
C10 -0.840 2.243 -1.383 0.000 0.000 0.000 -0.002 0.014 0.014 0.000
C11 -0.089 3.405 -1.237 0.000 0.000 0.000 -0.001 -0.029 -0.024 0.000
C12 0.040 4.000 0.012 0.000 0.000 0.000 -0.014 0.003 0.018 0.000
C13 -0.590 3.430 1.114 0.000 0.000 0.000 -0.002 -0.018 0.001 0.000
C14 -1.341 2.269 0.963 0.000 0.000 0.000 -0.009 0.014 0.018 0.000
H15 1.743 -4.687 -0.779 0.000 0.000 0.000 -0.045 -0.003 0.038 0.000
H16 2.894 -4.037 0.413 0.000 0.000 0.000 0.003 -0.014 -0.017 0.000
H17 3.348 -4.138 -1.300 0.000 0.000 0.000 -0.019 0.102 -0.013 0.000
H18 -0.031 -3.039 0.234 0.000 0.000 0.000 1.918 2.485 0.197 0.000
H19 1.863 -1.217 1.855 0.000 0.000 0.000 0.286 0.061 0.671 0.000
H20 0.431 0.030 0.169 0.000 0.000 0.000 -0.404 0.578 -0.100 0.000
H21 -1.973 -1.798 -0.301 0.000 0.000 0.000 0.039 -0.029 0.009 0.000
H22 -2.693 0.332 -1.432 0.000 0.000 0.000 0.019 -0.012 0.024 0.000
H23 -3.087 0.377 0.268 0.000 0.000 0.000 -0.001 -0.020 0.011 0.000
H24 -0.934 1.780 -2.357 0.000 0.000 0.000 0.000 -0.001 -0.006 0.000
H25 0.394 3.843 -2.100 0.000 0.000 0.000 0.005 0.007 0.003 0.000
H26 0.622 4.903 0.128 0.000 0.000 0.000 0.004 0.004 -0.005 0.000
H27 -0.498 3.888 2.088 0.000 0.000 0.000 -0.001 -0.004 -0.008 0.000
H28 -1.829 1.825 1.822 0.000 0.000 0.000 0.009 0.010 -0.008 0.000

Sum of the work: 0.930 eV. Energy above the relaxed shape: 1.066 eV

## C#C/C(=C\C=C)C(=O)C(=C)C

atom x y z dx dy dz Fx Fy Fz work
C1 -0.164 0.502 -2.708 0.000 0.000 0.000 0.012 0.019 -0.078 0.000
C2 -0.294 0.197 -1.547 0.000 0.000 0.000 0.003 -0.007 0.058 0.000
C3 -0.460 -0.200 -0.188 0.000 0.000 0.000 -0.039 -0.035 0.015 0.000
C4 -1.686 -0.352 0.365 0.000 0.000 0.000 -0.044 0.006 -0.004 0.000
C5 -2.938 -0.102 -0.311 0.000 0.000 0.000 -0.003 -0.008 0.016 0.000
C6 -4.120 -0.270 0.298 0.000 0.000 0.000 0.008 0.012 -0.036 0.000
C7 0.730 -0.537 0.671 0.000 0.000 0.000 -0.357 0.145 -0.143 0.000
O8 0.611 -1.368 1.553 0.000 0.000 0.000 -0.006 0.018 -0.032 0.000
C9 2.036 0.152 0.477 0.000 0.000 0.000 -1.211 -0.124 -0.118 0.000
C10 2.096 1.372 -0.069 0.000 0.000 0.000 0.235 -0.079 0.074 0.000
C11 3.138 -0.614 1.056 -0.091 -0.060 0.013 3.957 2.790 -0.733 0.269
H12 -0.037 0.774 -3.728 0.000 0.000 0.000 -0.008 -0.010 0.025 0.000
H13 -1.723 -0.692 1.393 0.000 0.000 0.000 0.005 0.002 -0.012 0.000
H14 -2.895 0.225 -1.342 0.000 0.000 0.000 0.001 0.001 -0.001 0.000
H15 -4.173 -0.599 1.327 0.000 0.000 0.000 -0.007 -0.006 0.020 0.000
H16 -5.051 -0.087 -0.218 0.000 0.000 0.000 0.010 -0.001 0.007 0.000
H17 3.040 1.897 -0.134 0.000 0.000 0.000 -0.004 -0.009 0.012 0.000
H18 1.221 1.875 -0.450 0.000 0.000 0.000 -0.008 -0.042 0.014 0.000
H19 3.370 -1.519 0.555 0.000 0.000 0.000 -0.216 -0.997 -0.370 0.000
H20 3.082 -0.756 2.102 0.000 0.000 0.000 -0.439 -0.360 0.979 0.000
H21 4.126 0.044 0.908 0.000 0.000 0.000 -1.888 -1.316 0.305 0.000

Sum of the work: 0.269 eV. Energy above the relaxed shape: 0.288 eV